**Computed electron affinities of radicals (gas phase, 298.15 K, ±0.5 kcal/mol)**

radical	anion	electron affinity (kcal/mol)
[CH2]C(=O)NC1CCCCC1	[CH2-]C(=O)NC1CCCCC1	35.5
CC(=O)[N]C1CCCCC1	CC(=O)[N-]C1CCCCC1	61.8